Bonds broken and formed (computed, gas phase, 298.15 K, bond dissociation enthalpies in kJ/mol, from a machine-learned potential, ±2 kJ/mol):

C#CC(C)CCC1CC1 + CCl -> C#CC + CC(Cl)CCC1CC1
Broken: C-C in C#CC(C)CCC1CC1 519.4, C-Cl in CCl 349.7
Formed: C-C in C#CC 528.0, C-Cl in CC(Cl)CCC1CC1 360.1
ΔH = 869.1 - 888.1 = -19.0 kJ/mol